Calculated positions (Å), relaxed molecules. Atoms in the order of the SMILES, hydrogens last

C#CC[C@@H]1C=C1Cc1ccccc1

{"atoms": ["C", "C", "C", "C", "C", "C", "C", "C", "C", "C", "C", "C", "C", "H", "H", "H", "H", "H", "H", "H", "H", "H", "H", "H", "H"],
 "positions": [[0.653, 2.596, -2.451], [1.064, 2.699, -1.322], [1.54, 2.786, 0.059], [0.83, 1.799, 0.974], [1.561, 1.131, 2.107], [1.303, 0.381, 1.081], [1.305, -0.919, 0.374], [-0.106, -1.372, 0.078], [-0.87, -0.705, -0.88], [-2.176, -1.101, -1.138], [-2.734, -2.17, -0.443], [-1.979, -2.837, 0.515], [-0.672, -2.436, 0.775], [0.301, 2.518, -3.449], [2.614, 2.587, 0.083], [1.395, 3.806, 0.421], [-0.235, 1.997, 1.078], [1.97, 1.254, 3.093], [1.853, -0.805, -0.564], [1.824, -1.666, 0.975], [-0.439, 0.132, -1.416], [-2.759, -0.577, -1.882], [-3.749, -2.479, -0.647], [-2.405, -3.668, 1.059], [-0.087, -2.956, 1.522]]}

CC(=O)N/C=C\[C@@H](C=O)[C@H]1CO1

{"atoms": ["C", "C", "O", "N", "C", "C", "C", "C", "O", "C", "C", "O", "H", "H", "H", "H", "H", "H", "H", "H", "H", "H", "H"],
 "positions": [[-0.644, 1.515, -3.515], [0.149, 1.925, -2.303], [0.761, 2.97, -2.229], [0.144, 1.001, -1.28], [0.951, 1.154, -0.164], [0.938, 0.332, 0.894], [-0.004, -0.841, 1.031], [0.389, -1.874, -0.002], [-0.075, -1.9, -1.118], [0.06, -1.418, 2.415], [-0.932, -1.073, 3.429], [-0.975, -2.337, 2.756], [-1.483, 0.873, -3.259], [-0.996, 2.408, -4.022], [0.012, 0.969, -4.192], [-0.315, 0.114, -1.43], [1.596, 2.019, -0.21], [1.633, 0.527, 1.699], [-1.031, -0.538, 0.809], [1.175, -2.59, 0.297], [1.048, -1.723, 2.75], [-1.73, -0.391, 3.166], [-0.666, -1.125, 4.477]]}